Electron affinities of radicals, calculated (gas phase, 298.15 K, from a machine-learned potential, ±0.5 kcal/mol)

| radical | anion | electron affinity (kcal/mol) |
| --- | --- | --- |
| CC(=O)[N]C1CCNC(N=Cc2nnc[nH]2)C1 | CC(=O)[N-]C1CCNC(N=Cc2nnc[nH]2)C1 | 79.6 |
| CC(=O)NC1CC[N]C(N=Cc2nnc[nH]2)C1 | CC(=O)NC1CC[N-]C(N=Cc2nnc[nH]2)C1 | 40.1 |
| CC(=O)NC1CCNC(N=CC2=NN=C[N]2)C1 | CC(=O)NC1CCNC(N=Cc2nnc[n-]2)C1 | 97.8 |
| Clc1ccc2c(c1)[N]C=N2 | Clc1ccc2nc[n-]c2c1 | 80.3 |
| [CH2]C(=O)OC(CCl)c1ccc([N+](=O)[O-])cc1 | [CH2-]C(=O)OC(CCl)c1ccc([N+](=O)[O-])cc1 | 56.9 |
| O=C([N]c1ccnnc1)Nc1cccc2ccccc12 | O=C([N-]c1ccnnc1)Nc1cccc2ccccc12 | 83.5 |
| O=C([N]c1cccc2ccccc12)Nc1ccnnc1 | O=C([N-]c1cccc2ccccc12)Nc1ccnnc1 | 74.1 |
| CC(C[O])N=[N+]=[N-] | CC(C[O-])N=[N+]=[N-] | 53.9 |
| [CH2]C(=O)CC=NC(C)=O | [CH2-]C(=O)CC=NC(C)=O | 54.3 |
| CC(=O)[CH]C=NC(C)=O | CC(=O)[CH-]C=NC(C)=O | 72.1 |
| [CH2]C(=O)N=CCC(C)=O | [CH2-]C(=O)N=CCC(C)=O | 53.2 |
| CC[N]c1cccc(N(C)C)c1 | CC[N-]c1cccc(N(C)C)c1 | 37.5 |
| C=C(C[O])COC=CC1CO1 | C=C(C[O-])COC=CC1CO1 | 51.7 |